Heats of reaction (calculated, isolated molecules, 298.15 K, ±4 kJ/mol)

{"reaction": "CC(CCC(=O)c1cnsn1)C1CCC1 + ClCl ⇌ CC(CCC(=O)c1cnsn1)C1CC(Cl)C1 + Cl", "type": "chlorination of a saturated carbon", "reaction_enthalpy_kj_per_mol": -134.6, "gibbs_energy_of_reaction_kj_per_mol": -130.9}
{"reaction": "CC(CCC(=O)c1cnsn1)C1CCC1 + C#N ⇌ CC(CCC(O)(C#N)c1cnsn1)C1CCC1", "type": "addition of hydrogen cyanide to the carbonyl group", "reaction_enthalpy_kj_per_mol": -33.1, "gibbs_energy_of_reaction_kj_per_mol": 13.0}
{"reaction": "CC(CCC(=O)c1cnsn1)C1CCC1 + O ⇌ CC(CCC(O)(O)c1cnsn1)C1CCC1", "type": "hydration of the carbonyl group", "reaction_enthalpy_kj_per_mol": -8.4, "gibbs_energy_of_reaction_kj_per_mol": 39.3}
{"reaction": "CC(CCC(=O)c1cnsn1)C1CCC1 + ClCl ⇌ CC(CCC(=O)c1nsnc1Cl)C1CCC1 + Cl", "type": "chlorination of the aromatic ring", "reaction_enthalpy_kj_per_mol": -98.8, "gibbs_energy_of_reaction_kj_per_mol": -95.2}
{"reaction": "CC(CCC(=O)c1cnsn1)C1CCC1 + ClCl ⇌ CC(CCC(=O)c1cnsn1)C1(Cl)CCC1 + Cl", "type": "chlorination of a saturated carbon", "reaction_enthalpy_kj_per_mol": -140.5, "gibbs_energy_of_reaction_kj_per_mol": -133.9}
{"reaction": "CC(CCC(=O)c1cnsn1)C1CCC1 + CO ⇌ COC(O)(CCC(C)C1CCC1)c1cnsn1", "type": "addition of methanol to the carbonyl group", "reaction_enthalpy_kj_per_mol": -28.6, "gibbs_energy_of_reaction_kj_per_mol": 26.5}
{"reaction": "CC(CCC(=O)c1cnsn1)C1CCC1 + CN ⇌ CN=C(CCC(C)C1CCC1)c1cnsn1 + O", "type": "imine formation with methylamine", "reaction_enthalpy_kj_per_mol": -10.3, "gibbs_energy_of_reaction_kj_per_mol": -6.3}
{"reaction": "CC(CCC(=O)c1cnsn1)C1CCC1 + [H][H] ⇌ CCCCC(C)CCC(=O)c1cnsn1", "type": "opening of the four-membered ring with hydrogen", "reaction_enthalpy_kj_per_mol": -136.0, "gibbs_energy_of_reaction_kj_per_mol": -105.8}
{"reaction": "CCC1CCCCSC1 + OO ⇌ CCC1CCCCS(=O)C1 + O", "type": "oxidation of the sulfur atom with hydrogen peroxide", "reaction_enthalpy_kj_per_mol": -210.4, "gibbs_energy_of_reaction_kj_per_mol": -204.1}
{"reaction": "CCC1CCCCSC1 + ClCl ⇌ CCC1(Cl)CCCCSC1 + Cl", "type": "chlorination of a saturated carbon", "reaction_enthalpy_kj_per_mol": -144.8, "gibbs_energy_of_reaction_kj_per_mol": -139.6}
{"reaction": "CCC1CCCCSC1 + C ⇌ CC + CC1CCCCSC1", "type": "exchange of groups with methane", "reaction_enthalpy_kj_per_mol": 8.8, "gibbs_energy_of_reaction_kj_per_mol": 5.9}
{"reaction": "CCC1CCCCSC1 + ClCl ⇌ CC(Cl)C1CCCCSC1 + Cl", "type": "chlorination of a saturated carbon", "reaction_enthalpy_kj_per_mol": -129.3, "gibbs_energy_of_reaction_kj_per_mol": -126.0}